**Acidities of CS(=O)(=O)CO[SiH3] (calculated, gas phase, 298.15 K, ±1.8 kJ/mol)**

ion formed	atom	deprotonation enthalpy (kJ/mol)
[CH2-]S(=O)(=O)CO[SiH3]	C	1498.3
CS(=O)(=O)[CH-]O[SiH3]	C	1526.2